Conformers, computed (gas phase, atoms numbered as in the SMILES, hydrogens last, from a machine-learned potential, ±0.1 kcal/mol):

**N#C[C@@](O)(CC1CC1)Oc1ccccc1**

conformer,shape,energy above the lowest (kcal/mol)
1,C2-C3-O4-H16 -53°; C2-C3-C5-C6 62°; C3-C5-C6-C7 -156°; C2-C3-O9-C10 63°; C3-O9-C10-C11 90°,0.00
2,C2-C3-O4-H16 -54°; C2-C3-C5-C6 -60°; C3-C5-C6-C7 158°; C2-C3-O9-C10 65°; C3-O9-C10-C11 89°,0.13
3,C2-C3-O4-H16 163°; C2-C3-C5-C6 -177°; C3-C5-C6-C7 156°; C2-C3-O9-C10 55°; C3-O9-C10-C11 12°,0.24
4,C2-C3-O4-H16 -54°; C2-C3-C5-C6 -55°; C3-C5-C6-C7 -153°; C2-C3-O9-C10 65°; C3-O9-C10-C11 90°,0.70

**C#CCCC(=O)COc1ccccc1**

conformer,shape,energy above the lowest (kcal/mol)
1,C2-C3-C4-C5 180°; C3-C4-C5-O6 1°; C4-C5-C7-O8 27°; C5-C7-O8-C9 72°; C7-O8-C9-C10 -1°,0.00
2,C2-C3-C4-C5 -71°; C3-C4-C5-O6 -16°; C4-C5-C7-O8 25°; C5-C7-O8-C9 72°; C7-O8-C9-C10 -180°,0.47
3,C2-C3-C4-C5 -180°; C3-C4-C5-O6 1°; C4-C5-C7-O8 -3°; C5-C7-O8-C9 178°; C7-O8-C9-C10 1°,0.55
4,C2-C3-C4-C5 -72°; C3-C4-C5-O6 -14°; C4-C5-C7-O8 -23°; C5-C7-O8-C9 -73°; C7-O8-C9-C10 3°,0.58
5,C2-C3-C4-C5 55°; C3-C4-C5-O6 -127°; C4-C5-C7-O8 33°; C5-C7-O8-C9 71°; C7-O8-C9-C10 0°,0.72

**F[C@@H]1C[C@@H]1Oc1ccccc1**

conformer,shape,energy above the lowest (kcal/mol)
1,C3-C4-O5-C6 -152°; C4-O5-C6-C7 4°,0.00
2,C3-C4-O5-C6 79°; C4-O5-C6-C7 2°,0.37

**F[C@@H]1C[C@H]1Oc1ccccc1**

conformer,shape,energy above the lowest (kcal/mol)
1,C3-C4-O5-C6 151°; C4-O5-C6-C7 176°,0.00
2,C3-C4-O5-C6 -80°; C4-O5-C6-C7 -3°,0.38
3,C3-C4-O5-C6 -87°; C4-O5-C6-C7 -93°,3.65